Reaction thermochemistry (calculated, isolated molecules, 298.15 K, machine-learned potential, ±0.03 eV)

reaction: type; ΔH (eV)
C=CCOC(=O)C(O)N(C)C + C ⇌ C=C + CCOC(=O)C(O)N(C)C: exchange of groups with methane; 0.167
C=CCOC(=O)C(O)N(C)C + Cl ⇌ CN(C)C(O)C(=O)OCCCCl: addition of hydrogen chloride to the C=C bond; -0.682
C=CCOC(=O)C(O)NC(C)=O + O ⇌ C=CCOC(=O)C(N)O + CC(=O)O: hydrolysis of the C(=O)-N bond; 0.192
C=CCOC(=O)C(O)NC(C)=O + [H][H] ⇌ CCCOC(=O)C(O)NC(C)=O: hydrogenation of the C=C bond; -1.369
C=CCOC(=O)C(O)OC(C)=O + O ⇌ CC(=O)OC(O)C(=O)OCCCO: addition of water to the C=C bond; -0.405
C=CCOC(=O)C(O)OC(C)=O + Br ⇌ CC(=O)OC(O)C(=O)OCC(C)Br: addition of hydrogen bromide to the C=C bond; -0.815